**Computed enthalpies of homolysis (gas phase, 298.15 K, machine-learned potential, ±2 kJ/mol)**

**C#Cc1nnc(NC(=O)Nc2nnsn2)c2cccc(B(O)O)c12**

bond  radicals formed                                   enthalpy of homolysis (kJ/mol)
B-O   C#Cc1nnc(NC(=O)Nc2nnsn2)c2cccc([B]O)c12 + [OH]    613
C-H   [C]#Cc1nnc(NC(=O)Nc2nnsn2)c2cccc(B(O)O)c12 + [H]  553
C-C   [C]#C + O=C(Nc1nnsn1)Nc1nn[c]c2c(B(O)O)cccc12     534
C-N   C#Cc1nnc(NC([NH])=O)c2cccc(B(O)O)c12 + [c]1nnsn1  487
C-B   C#Cc1nnc(NC(=O)Nc2nnsn2)c2ccc[c]c12 + O[B]O       482
O-H   C#Cc1nnc(NC(=O)Nc2nnsn2)c2cccc(B([O])O)c12 + [H]  482
C-H   C#Cc1nnc(NC(=O)Nc2nnsn2)c2c[c]cc(B(O)O)c12 + [H]  474
C-H   C#Cc1nnc(NC(=O)Nc2nnsn2)c2cc[c]c(B(O)O)c12 + [H]  469
C-H   C#Cc1nnc(NC(=O)Nc2nnsn2)c2[c]ccc(B(O)O)c12 + [H]  468
C-N   C#Cc1nn[c]c2cccc(B(O)O)c12 + [NH]C(=O)Nc1nnsn1    459
N-H   C#Cc1nnc(NC(=O)[N]c2nnsn2)c2cccc(B(O)O)c12 + [H]  437
N-H   C#Cc1nnc([N]C(=O)Nc2nnsn2)c2cccc(B(O)O)c12 + [H]  419
C-N   C#Cc1nnc(N[C]=O)c2cccc(B(O)O)c12 + [NH]c1nnsn1    378
C-N   C#Cc1nnc([NH])c2cccc(B(O)O)c12 + O=[C]Nc1nnsn1    357

**c1ccc(-c2csc(-c3ccccc3)n2)cc1**

bond  radicals formed                        enthalpy of homolysis (kJ/mol)
C-C   [c]1ccccc1 + [c]1csc(-c2ccccc2)n1      508
C-C   [c]1nc(-c2ccccc2)cs1 + [c]1ccccc1      500
C-H   [c]1sc(-c2ccccc2)nc1-c1ccccc1 + [H]    493
C-H   [c]1ccc(-c2nc(-c3ccccc3)cs2)cc1 + [H]  473
C-H   [c]1ccc(-c2csc(-c3ccccc3)n2)cc1 + [H]  472
C-H   [c]1cccc(-c2nc(-c3ccccc3)cs2)c1 + [H]  472
C-H   [c]1cccc(-c2csc(-c3ccccc3)n2)c1 + [H]  471
C-H   [c]1ccccc1-c1nc(-c2ccccc2)cs1 + [H]    470
C-H   [c]1ccccc1-c1csc(-c2ccccc2)n1 + [H]    468

**CC(C)C1=CCCC1**

bond  radicals formed          enthalpy of homolysis (kJ/mol)
C-H   CC(C)C1=[C]CCC1 + [H]    475
C-C   C[CH]C + [C]1=CCCC1      432
C-H   [CH2]C(C)C1=CCCC1 + [H]  428
C-H   CC(C)C1=CC[CH]C1 + [H]   405
C-H   CC(C)C1=CCC[CH]1 + [H]   358
C-H   CC(C)C1=C[CH]CC1 + [H]   354
C-H   C[C](C)C1=CCCC1 + [H]    350
C-C   [CH3] + C[CH]C1=CCCC1    312

**C[Si](C)(C)C(N)C(=O)NCC=O**

bond  radicals formed                      enthalpy of homolysis (kJ/mol)
N-H   C[Si](C)(C)C(N)C(=O)[N]CC=O + [H]    459
C-H   [CH2][Si](C)(C)C(N)C(=O)NCC=O + [H]  425
C-N   C[Si](C)(C)C(N)[C]=O + [NH]CC=O      410
N-H   C[Si](C)(C)C([NH])C(=O)NCC=O + [H]   396
C-Si  [CH3] + C[Si](C)C(N)C(=O)NCC=O       393
C-N   C[Si](C)(C)C(N)C([NH])=O + [CH2]C=O  385
C-H   C[Si](C)(C)C(N)C(=O)NC[C]=O + [H]    378
C-H   C[Si](C)(C)[C](N)C(=O)NCC=O + [H]    343
C-C   C[Si](C)(C)[CH]N + O=[C]NCC=O        337
C-N   C[Si](C)(C)[CH]C(=O)NCC=O + [NH2]    336
C-H   C[Si](C)(C)C(N)C(=O)N[CH]C=O + [H]   331
C-Si  C[Si](C)C + N[CH]C(=O)NCC=O          324
C-C   [CH2]NC(=O)C(N)[Si](C)(C)C + [CH]=O  321

**CC(=O)CC1=CCCS1(=O)=O**

bond  radicals formed                  enthalpy of homolysis (kJ/mol)
C-H   CC(=O)CC1=[C]CCS1(=O)=O + [H]    471
C-C   [CH2]C(C)=O + O=S1(=O)[C]=CCC1   432
C-H   CC(=O)CC1=CC[CH]S1(=O)=O + [H]   415
C-H   [CH2]C(=O)CC1=CCCS1(=O)=O + [H]  402
C-C   [CH3] + O=[C]CC1=CCCS1(=O)=O     357
C-H   CC(=O)CC1=C[CH]CS1(=O)=O + [H]   354
C-H   CC(=O)[CH]C1=CCCS1(=O)=O + [H]   348
C-C   C[C]=O + [CH2]C1=CCCS1(=O)=O     296

**CC(CO)CCC#N**

bond  radicals formed         enthalpy of homolysis (kJ/mol)
C-C   [CH2]CC(C)CO + [C]#N    511
O-H   CC(C[O])CCC#N + [H]     443
C-H   [CH2]C(CO)CCC#N + [H]   425
C-H   CC([CH]CC#N)CO + [H]    415
C-H   C[C](CO)CCC#N + [H]     410
C-H   CC([CH]O)CCC#N + [H]    401
C-O   [CH2]C(C)CCC#N + [OH]   397
C-H   CC(CO)C[CH]C#N + [H]    388
C-C   C[CH]CO + [CH2]CC#N     378
C-C   [CH3] + N#CCC[CH]CO     375
C-C   C[CH]CCC#N + [CH2]O     359
C-C   [CH2]C(C)CO + [CH2]C#N  351